Conformers (calculated, gas phase, atoms numbered as in the SMILES, hydrogens last, machine-learned potential, ±0.4 kJ/mol)

CC(C)[C@@H](C)OCc1ncc(S(C)(=O)=O)cc1F:

{"conformer": "1", "shape": "C1-C2-C4-C5 172°; C2-C4-O6-C7 165°; C4-O6-C7-C8 -167°; O6-C7-C8-N9 -110°; C10-C11-S12-C13 89°", "energy_above_the_lowest_kj_per_mol": 0.0}
{"conformer": "2", "shape": "C1-C2-C4-C5 54°; C2-C4-O6-C7 153°; C4-O6-C7-C8 -180°; O6-C7-C8-N9 -112°; C10-C11-S12-C13 -89°", "energy_above_the_lowest_kj_per_mol": 1.2}
{"conformer": "3", "shape": "C1-C2-C4-C5 56°; C2-C4-O6-C7 127°; C4-O6-C7-C8 69°; O6-C7-C8-N9 -102°; C10-C11-S12-C13 -86°", "energy_above_the_lowest_kj_per_mol": 1.4}
{"conformer": "4", "shape": "C1-C2-C4-C5 -61°; C2-C4-O6-C7 153°; C4-O6-C7-C8 -74°; O6-C7-C8-N9 109°; C10-C11-S12-C13 -88°", "energy_above_the_lowest_kj_per_mol": 1.5}
{"conformer": "5", "shape": "C1-C2-C4-C5 -60°; C2-C4-O6-C7 157°; C4-O6-C7-C8 -72°; O6-C7-C8-N9 108°; C10-C11-S12-C13 89°", "energy_above_the_lowest_kj_per_mol": 1.5}

N[C@@H]1[C@@H]2O[C@@H](S(=O)(=O)NCO)C[C@@H]2C[C@H]1S(N)(=O)=O:

{"conformer": "1", "shape": "H20-N1-C2-C3 58°; O4-C5-S6-O7 56°; C5-S6-N9-C10 72°; S6-N9-C10-O11 -90°; N9-C10-O11-H28 70°; hydrogen bond O11-H···O4 1.97 Å", "energy_above_the_lowest_kj_per_mol": 0.0}
{"conformer": "2", "shape": "H20-N1-C2-C3 66°; O4-C5-S6-O7 54°; C5-S6-N9-C10 73°; S6-N9-C10-O11 -87°; N9-C10-O11-H28 68°; hydrogen bond O11-H···O4 1.92 Å", "energy_above_the_lowest_kj_per_mol": 9.9}
{"conformer": "3", "shape": "H20-N1-C2-C3 -56°; O4-C5-S6-O7 58°; C5-S6-N9-C10 99°; S6-N9-C10-O11 72°; N9-C10-O11-H28 -68°; hydrogen bond O11-H···O7 2.22 Å", "energy_above_the_lowest_kj_per_mol": 13.4}
{"conformer": "4", "shape": "H20-N1-C2-C3 -55°; O4-C5-S6-O7 57°; C5-S6-N9-C10 98°; S6-N9-C10-O11 72°; N9-C10-O11-H28 -67°; hydrogen bond O11-H···O7 2.22 Å", "energy_above_the_lowest_kj_per_mol": 14.9}
{"conformer": "5", "shape": "H20-N1-C2-C3 -51°; O4-C5-S6-O7 -170°; C5-S6-N9-C10 100°; S6-N9-C10-O11 72°; N9-C10-O11-H28 -68°; hydrogen bond O11-H···O8 2.22 Å", "energy_above_the_lowest_kj_per_mol": 20.6}

N[C@@H]1[C@@H]2O[C@@H](S(=O)(=O)NCO)C[C@H]2C[C@H]1S(N)(=O)=O:

{"conformer": "1", "shape": "H20-N1-C2-C3 45°; O4-C5-S6-O7 -173°; C5-S6-N9-C10 73°; S6-N9-C10-O11 -89°; N9-C10-O11-H28 66°; hydrogen bond O11-H···O4 1.91 Å", "energy_above_the_lowest_kj_per_mol": 0.0}
{"conformer": "2", "shape": "H20-N1-C2-C3 -56°; O4-C5-S6-O7 169°; C5-S6-N9-C10 -100°; S6-N9-C10-O11 -73°; N9-C10-O11-H28 68°; hydrogen bond O11-H···O8 2.24 Å", "energy_above_the_lowest_kj_per_mol": 1.3}
{"conformer": "3", "shape": "H20-N1-C2-C3 179°; O4-C5-S6-O7 54°; C5-S6-N9-C10 70°; S6-N9-C10-O11 -90°; N9-C10-O11-H28 71°; hydrogen bond O11-H···O4 1.94 Å", "energy_above_the_lowest_kj_per_mol": 2.8}
{"conformer": "4", "shape": "H20-N1-C2-C3 -56°; O4-C5-S6-O7 -56°; C5-S6-N9-C10 -97°; S6-N9-C10-O11 170°; N9-C10-O11-H28 -71°; hydrogen bond O11-H···O18 2.08 Å", "energy_above_the_lowest_kj_per_mol": 9.4}
{"conformer": "5", "shape": "H20-N1-C2-C3 -58°; O4-C5-S6-O7 -169°; C5-S6-N9-C10 178°; S6-N9-C10-O11 -77°; N9-C10-O11-H28 60°", "energy_above_the_lowest_kj_per_mol": 12.4}

N[C@@H]1[C@@H]2O[C@H](S(=O)(=O)NCO)C[C@@H]2C[C@@H]1S(N)(=O)=O:

{"conformer": "1", "shape": "H20-N1-C2-C3 -32°; O4-C5-S6-O7 175°; C5-S6-N9-C10 -99°; S6-N9-C10-O11 -73°; N9-C10-O11-H28 68°; hydrogen bond N1-H···O4 2.28 Å; hydrogen bond N1-H···O8 2.26 Å; hydrogen bond O11-H···O8 2.26 Å; hydrogen bond N17-H···N1 2.21 Å", "energy_above_the_lowest_kj_per_mol": 0.0}
{"conformer": "2", "shape": "H20-N1-C2-C3 -34°; O4-C5-S6-O7 -52°; C5-S6-N9-C10 101°; S6-N9-C10-O11 73°; N9-C10-O11-H28 -68°; hydrogen bond N1-H···O7 2.26 Å; hydrogen bond O11-H···O8 2.29 Å; hydrogen bond N17-H···N1 2.21 Å", "energy_above_the_lowest_kj_per_mol": 3.3}
{"conformer": "3", "shape": "H20-N1-C2-C3 24°; O4-C5-S6-O7 -161°; C5-S6-N9-C10 96°; S6-N9-C10-O11 -154°; N9-C10-O11-H28 66°; hydrogen bond N1-H···O19 2.08 Å; hydrogen bond O11-H···N1 1.93 Å", "energy_above_the_lowest_kj_per_mol": 14.8}
{"conformer": "4", "shape": "H20-N1-C2-C3 -68°; O4-C5-S6-O7 155°; C5-S6-N9-C10 50°; S6-N9-C10-O11 32°; N9-C10-O11-H28 47°; hydrogen bond N1-H···O19 2.24 Å; hydrogen bond N9-H···O19 1.94 Å; hydrogen bond N17-H···O8 2.08 Å", "energy_above_the_lowest_kj_per_mol": 19.2}

N[C@@H]1[C@@H]2O[C@H](S(=O)(=O)NCO)C[C@@H]2C[C@H]1S(N)(=O)=O:

{"conformer": "1", "shape": "H20-N1-C2-C3 180°; O4-C5-S6-O7 137°; C5-S6-N9-C10 71°; S6-N9-C10-O11 136°; N9-C10-O11-H28 -58°; hydrogen bond N1-H···O19 2.26 Å; hydrogen bond N9-H···N1 2.03 Å", "energy_above_the_lowest_kj_per_mol": 0.0}
{"conformer": "2", "shape": "H20-N1-C2-C3 173°; O4-C5-S6-O7 -57°; C5-S6-N9-C10 77°; S6-N9-C10-O11 -74°; N9-C10-O11-H28 178°", "energy_above_the_lowest_kj_per_mol": 2.2}
{"conformer": "3", "shape": "H20-N1-C2-C3 -169°; O4-C5-S6-O7 178°; C5-S6-N9-C10 -71°; S6-N9-C10-O11 87°; N9-C10-O11-H28 -68°; hydrogen bond N1-H···O8 2.30 Å; hydrogen bond O11-H···O4 1.92 Å", "energy_above_the_lowest_kj_per_mol": 3.3}
{"conformer": "4", "shape": "H20-N1-C2-C3 -67°; O4-C5-S6-O7 173°; C5-S6-N9-C10 -72°; S6-N9-C10-O11 89°; N9-C10-O11-H28 -65°; hydrogen bond O11-H···O4 1.90 Å", "energy_above_the_lowest_kj_per_mol": 4.1}
{"conformer": "5", "shape": "H20-N1-C2-C3 -169°; O4-C5-S6-O7 179°; C5-S6-N9-C10 101°; S6-N9-C10-O11 72°; N9-C10-O11-H28 -67°; hydrogen bond O11-H···O7 2.25 Å", "energy_above_the_lowest_kj_per_mol": 7.0}

O=C(O)N(c1ccc(Cl)cc1)c1cccs1:

{"conformer": "1", "shape": "O1-C2-O3-H17 0°; O1-C2-N4-C5 -180°; C2-N4-C5-C6 91°; C2-N4-C12-C13 180°", "energy_above_the_lowest_kj_per_mol": 0.0}
{"conformer": "2", "shape": "O1-C2-O3-H17 1°; O1-C2-N4-C5 1°; C2-N4-C5-C6 -142°; C2-N4-C12-C13 -112°", "energy_above_the_lowest_kj_per_mol": 3.6}
{"conformer": "3", "shape": "O1-C2-O3-H17 0°; O1-C2-N4-C5 -180°; C2-N4-C5-C6 92°; C2-N4-C12-C13 0°", "energy_above_the_lowest_kj_per_mol": 4.7}
{"conformer": "4", "shape": "O1-C2-O3-H17 179°; O1-C2-N4-C5 4°; C2-N4-C5-C6 -142°; C2-N4-C12-C13 68°", "energy_above_the_lowest_kj_per_mol": 14.6}
{"conformer": "5", "shape": "O1-C2-O3-H17 180°; O1-C2-N4-C5 180°; C2-N4-C5-C6 -91°; C2-N4-C12-C13 179°", "energy_above_the_lowest_kj_per_mol": 17.2}